Computed enthalpies of homolysis (gas phase, 298.15 K, some bonds left out, ±0.02 eV):

**CCCNCC=O**

bond,radicals formed,enthalpy of homolysis (eV)
C-H,CCCN[CH]C=O + [H],3.157
C-N,CCC[NH] + [CH2]C=O,3.267
C-C,[CH2]NCCC + [CH]=O,3.290
C-C,[CH2]C + [CH2]NCC=O,3.518
C-N,[CH2]CC + [NH]CC=O,3.591
C-H,CCCNC[C]=O + [H],3.837
C-C,[CH3] + [CH2]CNCC=O,3.888
C-H,CC[CH]NCC=O + [H],3.976
N-H,CCC[N]CC=O + [H],4.116
C-H,C[CH]CNCC=O + [H],4.293
C-H,[CH2]CCNCC=O + [H],4.373

**CSC1CCCC(CN)C1**

bond,radicals formed,enthalpy of homolysis (eV)
C-S,C[S] + NCC1C[CH]CCC1,3.159
C-S,[CH3] + NCC1CCCC([S])C1,3.200
C-C,CSC1C[CH]CCC1 + [CH2]N,3.539
C-N,[CH2]C1CCCC(SC)C1 + [NH2],3.715
C-H,CS[C]1CCCC(CN)C1 + [H],4.009
C-H,CSC1CCCC([CH]N)C1 + [H],4.013
C-H,[CH2]SC1CCCC(CN)C1 + [H],4.087
C-H,CSC1CCC[C](CN)C1 + [H],4.227
C-H,CSC1[CH]CCC(CN)C1 + [H],4.275
C-H,CSC1[CH]C(CN)CCC1 + [H],4.280
C-H,CSC1C[CH]CC(CN)C1 + [H],4.286
N-H,CSC1CCCC(C[NH])C1 + [H],4.296
C-H,CSC1CC[CH]C(CN)C1 + [H],4.309

**OCC[SiH2]OCc1ccc(Cl)cc1**

bond,radicals formed,enthalpy of homolysis (eV)
C-O,[O][SiH2]CCO + [CH2]c1ccc(Cl)cc1,3.590
C-H,OCC[SiH2]O[CH]c1ccc(Cl)cc1 + [H],3.633
C-C,[CH2]O + [CH2][SiH2]OCc1ccc(Cl)cc1,3.697
C-Si,[CH2]CO + [SiH2]OCc1ccc(Cl)cc1,3.948
C-O,[OH] + [CH2]C[SiH2]OCc1ccc(Cl)cc1,4.011
C-H,O[CH]C[SiH2]OCc1ccc(Cl)cc1 + [H],4.044
Si-H,OCC[SiH]OCc1ccc(Cl)cc1 + [H],4.061
C-Cl,OCC[SiH2]OCc1cc[c]cc1 + [Cl],4.204
C-H,OC[CH][SiH2]OCc1ccc(Cl)cc1 + [H],4.217
C-C,[CH2]O[SiH2]CCO + Clc1cc[c]cc1,4.371
O-H,[O]CC[SiH2]OCc1ccc(Cl)cc1 + [H],4.624
C-H,OCC[SiH2]OCc1[c]cc(Cl)cc1 + [H],4.901
C-H,OCC[SiH2]OCc1c[c]c(Cl)cc1 + [H],4.969
O-Si,OCC[SiH2] + [O]Cc1ccc(Cl)cc1,5.062

**O=C(B(O)O)C1CC1**

bond,radicals formed,enthalpy of homolysis (eV)
C-C,O=[C]B(O)O + [CH]1CC1,3.990
C-B,O=[C]C1CC1 + O[B]O,4.038
C-H,O=C(B(O)O)[C]1CC1 + [H],4.494
C-H,O=C(B(O)O)C1[CH]C1 + [H],4.746
B-O,O=C([B]O)C1CC1 + [OH],6.599